Conformers, computed (isolated molecules, atoms numbered as in the SMILES, hydrogens last, from a machine-learned potential, ±0.1 kcal/mol)

C[Si](C)(C)N1CCC(C#CCN)(/N=N/c2ccoc2)CC1

| conformer | shape | ΔE (kcal/mol) |
| --- | --- | --- |
| 1 | C1-Si2-N5-C6 -59°; C10-C11-N12-H37 58°; C7-C8-N13-N14 4°; N13-N14-C15-C16 0°; Si2 on N5 axial; C9 on C8 axial; N13 on C8 equatorial | 0.00 |
| 2 | C1-Si2-N5-C6 65°; C10-C11-N12-H37 -58°; C7-C8-N13-N14 24°; N13-N14-C15-C16 -1°; Si2 on N5 equatorial; C9 on C8 equatorial; N13 on C8 axial | 0.75 |
| 3 | C1-Si2-N5-C6 45°; C10-C11-N12-H37 52°; C7-C8-N13-N14 124°; N13-N14-C15-C16 1°; Si2 on N5 equatorial; C9 on C8 axial; N13 on C8 equatorial | 0.84 |
| 4 | C1-Si2-N5-C6 43°; C10-C11-N12-H37 56°; C7-C8-N13-N14 -57°; N13-N14-C15-C16 1°; Si2 on N5 equatorial; C9 on C8 axial; N13 on C8 equatorial | 2.12 |
| 5 | C1-Si2-N5-C6 -62°; C10-C11-N12-H37 58°; C7-C8-N13-N14 -59°; N13-N14-C15-C16 178°; Si2 on N5 equatorial; C9 on C8 axial; N13 on C8 equatorial | 2.82 |

C[Si](C)(C)N1CC[C@@H]2[C@@H]3CCC[C@H]3CS[C@H]2C1

| conformer | shape | ΔE (kcal/mol) |
| --- | --- | --- |
| 1 | C1-Si2-N5-C6 -160° | 0.00 |
| 2 | C1-Si2-N5-C6 -71° | 0.01 |
| 3 | C1-Si2-N5-C6 -63° | 0.07 |
| 4 | C1-Si2-N5-C6 67° | 4.52 |
| 5 | C1-Si2-N5-C6 -50° | 4.52 |

C[Si](C)(C)N1CC[C@@H]2C[C@@H](CC(=O)[C@H]3CC[C@@H]4CC[C@H]4C3)C[C@@H]21

| conformer | shape | ΔE (kcal/mol) |
| --- | --- | --- |
| 1 | C1-Si2-N5-C6 -67°; C9-C10-C11-C12 -175°; C10-C11-C12-O13 12°; C11-C12-C14-C15 94°; C12 on C14 equatorial; C18 on C17 equatorial; C19 on C20 equatorial | 0.00 |
| 2 | C1-Si2-N5-C6 -72°; C9-C10-C11-C12 169°; C10-C11-C12-O13 -129°; C11-C12-C14-C15 75°; C12 on C14 equatorial; C18 on C17 equatorial; C19 on C20 equatorial | 0.02 |
| 3 | C1-Si2-N5-C6 -70°; C9-C10-C11-C12 -65°; C10-C11-C12-O13 109°; C11-C12-C14-C15 117°; C12 on C14 equatorial; C18 on C17 equatorial; C19 on C20 equatorial | 0.21 |
| 4 | C1-Si2-N5-C6 -68°; C9-C10-C11-C12 -61°; C10-C11-C12-O13 101°; C11-C12-C14-C15 145°; C12 on C14 equatorial; C18 on C17 equatorial; C19 on C20 equatorial | 0.29 |
| 5 | C1-Si2-N5-C6 168°; C9-C10-C11-C12 -64°; C10-C11-C12-O13 -23°; C11-C12-C14-C15 62°; C12 on C14 equatorial; C18 on C17 equatorial; C19 on C20 equatorial | 0.47 |

C[Si](C)(C)N1CC[C@@H]2C[C@@H](CC(=O)[C@H]3CC[C@@H]4CC[C@H]4C3)C[C@H]21

| conformer | shape | ΔE (kcal/mol) |
| --- | --- | --- |
| 1 | C1-Si2-N5-C6 73°; C9-C10-C11-C12 -67°; C10-C11-C12-O13 -16°; C11-C12-C14-C15 151°; C12 on C14 equatorial; C18 on C17 equatorial; C19 on C20 equatorial | 0.00 |
| 2 | C1-Si2-N5-C6 -159°; C9-C10-C11-C12 -179°; C10-C11-C12-O13 20°; C11-C12-C14-C15 87°; C12 on C14 equatorial; C18 on C17 equatorial; C19 on C20 equatorial | 0.06 |
| 3 | C1-Si2-N5-C6 -162°; C9-C10-C11-C12 -70°; C10-C11-C12-O13 1°; C11-C12-C14-C15 103°; C12 on C14 equatorial; C18 on C17 equatorial; C19 on C20 equatorial | 0.39 |
| 4 | C1-Si2-N5-C6 -163°; C9-C10-C11-C12 -177°; C10-C11-C12-O13 9°; C11-C12-C14-C15 160°; C12 on C14 equatorial; C18 on C17 equatorial; C19 on C20 equatorial | 0.69 |

C[Si](C)(C)N1CC[C@@H]2C[C@@H](CC(=O)[C@H]3CC[C@H]4CC[C@@H]4C3)C[C@@H]21

| conformer | shape | ΔE (kcal/mol) |
| --- | --- | --- |
| 1 | C1-Si2-N5-C6 50°; C9-C10-C11-C12 -66°; C10-C11-C12-O13 -23°; C11-C12-C14-C15 155°; C12 on C14 axial; C18 on C17 equatorial; C19 on C20 equatorial | 0.00 |
| 2 | C1-Si2-N5-C6 79°; C9-C10-C11-C12 -56°; C10-C11-C12-O13 101°; C11-C12-C14-C15 157°; C12 on C14 axial; C18 on C17 equatorial; C19 on C20 equatorial | 0.46 |
| 3 | C1-Si2-N5-C6 47°; C9-C10-C11-C12 -173°; C10-C11-C12-O13 45°; C11-C12-C14-C15 70°; C12 on C14 axial; C18 on C17 equatorial; C19 on C20 equatorial | 0.49 |
| 4 | C1-Si2-N5-C6 167°; C9-C10-C11-C12 -172°; C10-C11-C12-O13 0°; C11-C12-C14-C15 153°; C12 on C14 axial; C18 on C17 equatorial; C19 on C20 equatorial | 0.99 |
| 5 | C1-Si2-N5-C6 166°; C9-C10-C11-C12 177°; C10-C11-C12-O13 -140°; C11-C12-C14-C15 64° | 3.32 |

C[Si](C)(C)N1CC[C@@H]2CCCC[C@H]2C1

| conformer | shape | ΔE (kcal/mol) |
| --- | --- | --- |
| 1 | C1-Si2-N5-C6 46°; Si2 on N5 equatorial; C9 on C8 equatorial; C12 on C13 equatorial; C7 on C8 equatorial; C14 on C13 equatorial | 0.00 |
| 2 | C1-Si2-N5-C6 -53° | 5.96 |
| 3 | C1-Si2-N5-C6 170° | 6.07 |
| 4 | C1-Si2-N5-C6 153° | 6.08 |
| 5 | C1-Si2-N5-C6 -25° | 6.17 |